**Isomers, calculated (isolated molecules, 298.15 K)**

**C7H15NO2 (±0.2 kcal/mol)**

isomer: relative enthalpy (kcal/mol)
CC(C)(C)/C(CCO)=N/O: 0.0
CC(C)(C)/C(CCO)=N\O: 2.0

**C8H13FN2 (±0.2 kcal/mol)**

C[C@@H]1CC[C@@H](NC#N)[C@H](F)C1: 0.0
C[C@@H]1CC[C@@H](NC#N)[C@@H](F)C1: 0.4
C[C@@H]1CC[C@H](NC#N)[C@H](F)C1: 0.5

**C13H17NO3 (±0.7 kcal/mol)**

CC(=O)NC[C@@H](C)OC(=O)Cc1ccccc1: 0.0
CC(=O)NCC(=O)O[C@@H](C)Cc1ccccc1: 1.9

**C7H13NO2S (±0.2 kcal/mol)**

C[S@@](=O)[C@H]1CC[C@@H](C(N)=O)C1: 0.0
C[S@@](=O)[C@@H]1CC[C@H](C(N)=O)C1: 1.6
C[S@@](=O)[C@H]1CC[C@H](C(N)=O)C1: 1.9
C[S@@](=O)[C@@H]1CC[C@@H](C(N)=O)C1: 2.1

**C8H15F (±0.19 kcal/mol)**

C/C(=C\C(C)(C)C)CF: 0.0
C/C(=C/C(C)(C)C)CF: 1.1

**C10H18ClN5O4S2 (±0.3 kcal/mol)**

CN[C@@H](NS(=O)(=O)[C@H]1N[C@@H](C#N)SC[C@@]1(Cl)C(N)=O)[C@@H](C)O: 0.0
CN[C@@H](NS(=O)(=O)[C@@H]1N[C@@H](C#N)SC[C@]1(Cl)C(N)=O)[C@@H](C)O: 0.7
CN[C@@H](NS(=O)(=O)[C@@H]1N[C@@H](C#N)SC[C@]1(Cl)C(N)=O)[C@H](C)O: 1.8
CN[C@@H](NS(=O)(=O)[C@@H]1N[C@H](C#N)SC[C@]1(Cl)C(N)=O)[C@@H](C)O: 3.5